## Enthalpies of isomers, calculated (gas phase, 298.15 K)

### C9H12BN5O5 (±0.9 kcal/mol)

isomer,enthalpy above the lowest of these (kcal/mol)
COB(O)n1c(O)nnc1CN(C)C(=O)c1cocn1,0.0
Nc1cc(/N=C\[C@@]2(C(=O)O)C[C@@H](NB(O)O)O2)cnn1,8.6
C#CN1c2[nH]nnc2C[C@@](B(O)O)([N+](=O)[O-])[C@@H]1OCC,129.1

### C6H11NO2Si (±0.2 kcal/mol)

isomer,enthalpy above the lowest of these (kcal/mol)
CC(=O)N/C=C\C(=O)C[SiH3],0.0
CC(=O)N/C=C/C(=O)C[SiH3],5.9

### C5H8O2 (±0.17 kcal/mol)

isomer,enthalpy above the lowest of these (kcal/mol)
C=C(C)[C@@H]1O[C@@H]1O,0.0
C=C(C)[C@@H]1O[C@H]1O,1.5